Reaction enthalpies from bond strengths (calculated, gas phase, 298.15 K, bond dissociation enthalpies in kJ/mol, ±2 kJ/mol)

CC(=O)Oc1nc(O)cs1 + chloromethane, CCl -> methyl acetate, COC(C)=O + Oc1csc(Cl)n1; broken O-C in CC(=O)Oc1nc(O)cs1 410.6, C-Cl in chloromethane, CCl 349.7; formed O-C in methyl acetate, COC(C)=O 364.8, C-Cl in Oc1csc(Cl)n1 392.9; ΔH 760.3 - 757.7 = 2.6 kJ/mol